Tautomers, computed (gas phase, 298.15 K, ±0.4 to 0.9 kcal/mol)

| tautomer A | tautomer B | ΔH (A to B) (kcal/mol) | ΔG (A to B) (kcal/mol) | B at equilibrium (%) |
| --- | --- | --- | --- | --- |
| C=C(O)c1cccnc1Cl | CC(=O)c1cccnc1Cl | -10.9 | -11.1 | >99 |
| C=C(O)OC(COC(F)(F)F)C1CO1 | CC(=O)OC(COC(F)(F)F)C1CO1 | -27.9 | -28.7 | >99 |
| C#CC1CCC(N=C(C)O)C1 | C#CC1CCC(NC(C)=O)C1 | -13.3 | -13.3 | >99 |
| C#CC1CCC(NC(=C)O)C1 | C#CC1CCC(NC(C)=O)C1 | -25.2 | -26.0 | >99 |
| O=CC1=NC(=O)CS1 | O=Cc1nc(O)cs1 | -4.5 | -3.9 | >99 |
| COC(O)=CC(=O)OCCO | COC(=O)CC(=O)OCCO | -11.1 | -11.2 | >99 |
| COC(=O)C=C(O)OCCO | COC(=O)CC(=O)OCCO | -11.3 | -11.5 | >99 |
| NCCC=CC(=O)C=CO | NCCC=CC(=O)CC=O | 4.3 | 3.3 | <1 |
| NCC=CCC(O)=CC=O | NCCC=CC(=O)CC=O | 1.2 | 0.3 | 37 |
| NCC=CC=C(O)C=CO | NCCC=CC(=O)CC=O | -9.0 | -9.6 | >99 |
| NCC=CCC(=O)CC=O | NCCC=CC(=O)CC=O | -3.3 | -2.9 | >99 |
| C=C(O)SCC(=O)O | CC(=O)SCC(=O)O | -17.6 | -18.0 | >99 |
| C=C(O)SC=C(O)O | CC(=O)SCC(=O)O | -39.5 | -39.4 | >99 |
| CC(=O)SC=C(O)O | CC(=O)SCC(=O)O | -18.7 | -18.9 | >99 |
| CC1=C(O)CCC(C(C)C)C1 | CC1CC(C(C)C)CCC1=O | -9.1 | -8.6 | >99 |
| CC1CC(C(C)C)CC=C1O | CC1CC(C(C)C)CCC1=O | -10.2 | -10.3 | >99 |
| C1=NNN=C2C1=NC1CCC21 | c1nnnc2c1NC1CCC21 | -2.1 | -1.5 | 93 |
| C#CC1=CC(=C)OC1C(=O)O | C#Cc1cc(C)oc1C(=O)O | -17.2 | -17.7 | >99 |
| C#Cc1cc(=C)oc1=C(O)O | C#Cc1cc(C)oc1C(=O)O | -33.6 | -34.3 | >99 |
| Cc1nc(OC=C(O)F)oc1NC(=O)c1ncnc(F)n1 | Cc1nc(OCC(=O)F)oc1NC(=O)c1ncnc(F)n1 | -21.9 | -22.5 | >99 |
| Cc1nc(OCC(=O)F)oc1N=C(O)c1ncnc(F)n1 | Cc1nc(OCC(=O)F)oc1NC(=O)c1ncnc(F)n1 | -7.8 | -8.2 | >99 |
| Cc1nc(OC=C(O)F)oc1N=C(O)c1ncnc(F)n1 | Cc1nc(OCC(=O)F)oc1NC(=O)c1ncnc(F)n1 | -29.4 | -30.3 | >99 |
| CC(=O)OC1CC=C(O)C(=C(O)O)C1 | CC(=O)OC1CCC(=O)C(C(=O)O)C1 | -25.1 | -24.3 | >99 |
| C=C(O)OC1CC=C(O)C(=C(O)O)C1 | CC(=O)OC1CCC(=O)C(C(=O)O)C1 | -51.2 | -51.2 | >99 |
| C=C(O)OC1CC=C(O)C(C(=O)O)C1 | CC(=O)OC1CCC(=O)C(C(=O)O)C1 | -36.6 | -36.3 | >99 |